Molecules relaxed and distorted: calculated positions (Å); atoms in the order of the SMILES, hydrogens last

## O=S(=O)(O)Oc1ccccc1

Relaxed:
atom,x (Å),y (Å),z (Å)
O1,2.570,-0.187,-1.177
S2,2.622,-0.349,0.232
O3,3.669,-1.014,0.890
O4,2.485,1.083,0.880
O5,1.305,-1.058,0.736
C6,0.074,-0.548,0.291
C7,-0.644,0.255,1.161
C8,-1.891,0.720,0.759
C9,-2.393,0.380,-0.494
C10,-1.651,-0.429,-1.348
C11,-0.404,-0.906,-0.959
H12,2.166,1.691,0.203
H13,-0.229,0.497,2.128
H14,-2.470,1.344,1.424
H15,-3.362,0.744,-0.803
H16,-2.042,-0.694,-2.319
H17,0.193,-1.531,-1.604

1.610 eV higher:
atom,x (Å),y (Å),z (Å)
O1,2.570,-0.180,-1.168
S2,2.581,-0.405,0.252
O3,3.671,-0.969,0.902
O4,2.497,1.158,0.917
O5,1.327,-1.081,0.776
C6,0.078,-0.587,0.304
C7,-0.673,0.272,1.203
C8,-1.883,0.722,0.739
C9,-2.320,0.369,-0.523
C10,-1.614,-0.432,-1.241
C11,-0.397,-0.957,-1.048
H12,2.186,1.658,0.170
H13,-0.305,0.500,2.109
H14,-2.402,1.330,1.478
H15,-3.390,0.738,-0.787
H16,-2.036,-0.697,-2.281
H17,0.199,-1.584,-1.634

## C=CC/N=C/CCl

Relaxed:
atom,x (Å),y (Å),z (Å)
C1,-2.498,0.323,-1.343
C2,-1.951,0.181,-0.138
C3,-0.702,0.887,0.293
N4,0.254,-0.074,0.826
C5,1.369,-0.165,0.233
C6,2.391,-1.145,0.702
Cl7,3.927,-0.295,1.043
H8,-2.051,0.966,-2.090
H9,-3.409,-0.191,-1.611
H10,-2.404,-0.473,0.597
H11,-0.941,1.577,1.106
H12,-0.291,1.468,-0.540
H13,1.637,0.452,-0.630
H14,2.058,-1.629,1.614
H15,2.611,-1.885,-0.063

1.372 eV higher:
atom,x (Å),y (Å),z (Å)
C1,-2.498,0.323,-1.343
C2,-1.951,0.181,-0.138
C3,-0.702,0.887,0.293
N4,0.254,-0.074,0.826
C5,1.369,-0.165,0.233
C6,2.391,-1.145,0.702
Cl7,4.387,-0.040,1.145
H8,-2.051,0.966,-2.090
H9,-3.409,-0.191,-1.611
H10,-2.404,-0.473,0.597
H11,-0.941,1.577,1.106
H12,-0.291,1.468,-0.540
H13,1.637,0.452,-0.630
H14,2.058,-1.629,1.614
H15,2.611,-1.885,-0.063

## CO[C@@H]1C=C[C@H](CC#N)C=C1

5.747 eV higher:
atom,x (Å),y (Å),z (Å)
C1,2.415,0.056,-1.076
O2,1.955,1.342,-1.154
C3,0.512,1.623,-0.613
C4,0.456,1.255,0.853
C5,-0.556,0.578,1.405
C6,-1.400,-0.196,0.665
C7,-1.470,-1.579,1.046
C8,-0.280,-2.302,0.586
N9,0.786,-2.866,0.242
C10,-1.427,0.108,-0.917
C11,-0.277,0.884,-1.208
H12,2.372,-0.317,-0.046
H13,1.754,-0.562,-1.475
H14,3.333,-0.097,-1.486
H15,0.417,2.657,-0.613
H16,1.302,1.735,1.506
H17,-0.550,0.379,2.502
H18,-2.574,0.305,0.896
H19,-1.734,-1.817,2.156
H20,-2.271,-2.135,0.489
H21,-2.189,-0.417,-1.441
H22,-0.328,0.951,-2.483

Relaxed:
atom,x (Å),y (Å),z (Å)
C1,2.321,0.031,-0.996
O2,1.902,1.384,-1.090
C3,0.595,1.618,-0.578
C4,0.512,1.329,0.892
C5,-0.427,0.566,1.448
C6,-1.509,-0.118,0.667
C7,-1.537,-1.629,0.980
C8,-0.295,-2.294,0.585
N9,0.693,-2.804,0.270
C10,-1.390,0.116,-0.809
C11,-0.450,0.881,-1.360
H12,2.356,-0.311,0.039
H13,1.661,-0.637,-1.553
H14,3.318,-0.006,-1.424
H15,0.457,2.691,-0.731
H16,1.278,1.785,1.508
H17,-0.429,0.409,2.520
H18,-2.480,0.262,1.005
H19,-1.687,-1.788,2.048
H20,-2.364,-2.105,0.454
H21,-2.117,-0.382,-1.439
H22,-0.408,1.002,-2.436

## C=C(CO/C=C\c1ccc(Cl)cc1)S(C)(=O)=O

0.681 eV higher:
atom,x (Å),y (Å),z (Å)
C1,-3.362,2.102,-0.411
C2,-2.791,0.902,-0.497
C3,-2.656,-0.063,0.643
O4,-1.292,-0.348,0.948
C5,-0.616,0.689,1.510
C6,0.719,0.734,1.610
C7,1.708,-0.232,1.137
C8,1.387,-1.507,0.646
C9,2.380,-2.371,0.201
C10,3.708,-1.971,0.247
Cl11,4.945,-3.049,-0.305
C12,4.059,-0.719,0.735
C13,3.092,0.252,1.222
S14,-2.252,0.343,-2.097
C15,-0.496,0.486,-2.049
O16,-2.592,-1.049,-2.176
O17,-2.740,1.269,-3.075
H18,-3.750,2.459,0.534
H19,-3.468,2.727,-1.287
H20,-3.097,-1.019,0.378
H21,-3.158,0.344,1.523
H22,-1.230,1.493,1.899
H23,1.109,1.614,2.103
H24,0.359,-1.830,0.620
H25,2.127,-3.351,-0.172
H26,5.096,-0.425,0.771
H27,3.330,1.109,1.560
H28,-0.102,-0.145,-1.257
H29,-0.153,0.143,-3.023
H30,-0.233,1.529,-1.896

Relaxed:
atom,x (Å),y (Å),z (Å)
C1,-3.362,2.102,-0.411
C2,-2.791,0.902,-0.497
C3,-2.656,-0.063,0.643
O4,-1.292,-0.348,0.948
C5,-0.616,0.689,1.510
C6,0.719,0.734,1.610
C7,1.708,-0.232,1.137
C8,1.387,-1.507,0.646
C9,2.380,-2.371,0.201
C10,3.708,-1.971,0.247
Cl11,4.945,-3.049,-0.305
C12,4.059,-0.719,0.735
C13,3.059,0.135,1.176
S14,-2.252,0.343,-2.097
C15,-0.496,0.486,-2.049
O16,-2.592,-1.049,-2.176
O17,-2.740,1.269,-3.075
H18,-3.750,2.459,0.534
H19,-3.468,2.727,-1.287
H20,-3.097,-1.019,0.378
H21,-3.158,0.344,1.523
H22,-1.230,1.493,1.899
H23,1.109,1.614,2.103
H24,0.359,-1.830,0.620
H25,2.127,-3.351,-0.172
H26,5.096,-0.425,0.771
H27,3.330,1.109,1.560
H28,-0.102,-0.145,-1.257
H29,-0.153,0.143,-3.023
H30,-0.233,1.529,-1.896